A relaxed molecule: calculated positions (Å); atoms in the order of the SMILES, hydrogens last

CN(C)/C=C/C=C/C=C\N:

atom x y z
C1 -1.734 -2.728 0.654
N2 -1.431 -2.458 -0.731
C3 -1.102 -3.638 -1.505
C4 -0.662 -1.340 -0.996
C5 -0.296 -0.378 -0.122
C6 0.429 0.798 -0.537
C7 0.818 1.790 0.292
C8 1.562 2.953 -0.133
C9 1.935 3.974 0.662
N10 1.715 4.067 2.035
H11 -0.831 -2.941 1.243
H12 -2.399 -3.586 0.710
H13 -2.239 -1.870 1.096
H14 -0.187 -4.129 -1.149
H15 -0.961 -3.360 -2.548
H16 -1.922 -4.351 -1.447
H17 -0.374 -1.246 -2.037
H18 -0.551 -0.462 0.927
H19 0.682 0.877 -1.591
H20 0.565 1.695 1.344
H21 1.852 3.007 -1.174
H22 2.512 4.789 0.250
H23 1.674 5.011 2.380
H24 0.945 3.521 2.381